Reaction thermochemistry, calculated (gas phase, 298.15 K, ±0.6 kcal/mol)

reaction	type	ΔH (kcal/mol)	ΔG (kcal/mol)	log10 K
C=CCOC(=O)C(Cl)Cl + hydrogen chloride (Cl) = C=CCOC(=O)CCl + chlorine (ClCl)	reverse of the chlorination of a saturated carbon	23.7	23.0	-16.9
CC(Br)COC(=O)CCl = C=CCOC(=O)CCl + hydrogen bromide (Br)	reverse of the addition of hydrogen bromide to the C=C bond	20.0	8.9	-6.5